Conformers of CC(C)CNC(=O)OC[N+](=O)[O-] (calculated, gas phase, atoms numbered as in the SMILES, hydrogens last, ±0.4 kJ/mol)

| conformer | shape | relative energy (kJ/mol) |
| --- | --- | --- |
| 1 | C1-C2-C4-N5 -176°; C2-C4-N5-C6 -99°; C4-N5-C6-O7 -8°; N5-C6-O8-C9 -171°; C6-O8-C9-N10 79° | 0.00 |
| 2 | C1-C2-C4-N5 178°; C2-C4-N5-C6 -76°; C4-N5-C6-O7 -10°; N5-C6-O8-C9 -170°; C6-O8-C9-N10 80° | 0.54 |
| 3 | C1-C2-C4-N5 -61°; C2-C4-N5-C6 -97°; C4-N5-C6-O7 -6°; N5-C6-O8-C9 -169°; C6-O8-C9-N10 80° | 0.89 |
| 4 | C1-C2-C4-N5 175°; C2-C4-N5-C6 -82°; C4-N5-C6-O7 0°; N5-C6-O8-C9 172°; C6-O8-C9-N10 -81° | 2.56 |
| 5 | C1-C2-C4-N5 -60°; C2-C4-N5-C6 -75°; C4-N5-C6-O7 169°; N5-C6-O8-C9 173°; C6-O8-C9-N10 -81° | 6.16 |